# Calculated oxime formation with NO by substituent (isolated molecules, 298.15 K, ±2 kJ/mol)

substituent: molecule, product, reaction enthalpy (kJ/mol)
- bromo: C=CC(O)CC(=O)CBr, C=CC(O)CC(CBr)=NO + O, -50.4
- phenoxy: C=CC(O)CC(=O)COc1ccccc1, C=CC(O)CC(COc1ccccc1)=NO + O, -48.5
- fluoro: C=CC(O)CC(=O)CF, C=CC(O)CC(CF)=NO + O, -48.9
- 2-hydroxyethyl: C=CC(O)CC(=O)CCCO, C=CC(O)CC(CCCO)=NO + O, -35.7
- trimethylsilyl: C=CC(O)CC(=O)C[Si](C)(C)C, C=CC(O)CC(C[Si](C)(C)C)=NO + O, -40.0
- H: C=CC(O)CC(C)=O, C=CC(O)CC(C)=NO + O, -43.1
- benzyl: C=CC(O)CC(=O)CCc1ccccc1, C=CC(O)CC(CCc1ccccc1)=NO + O, -36.8